## Bond dissociation enthalpies (computed, gas phase, 298.15 K, some bonds left out, machine-learned potential, ±2 kJ/mol)

### CCCCC(C)ON=O

bond,radicals formed,bond dissociation enthalpy (kJ/mol)
C-C,methyl radical ([CH3]) + [CH2]CCC(C)ON=O,375
C-C,ethyl radical ([CH2]C) + [CH2]CC(C)ON=O,372
C-C,[CH2]CC + [CH2]C(C)ON=O,378
C-C,CCCC[CH]ON=O + methyl radical ([CH3]),371
C-O,C[CH]CCCC + [O]N=O,258
N-O,CCCCC(C)[O] + [N]=O,180
C-H,[CH2]CCCC(C)ON=O + hydrogen atom ([H]),425
C-H,C[CH]CCC(C)ON=O + hydrogen atom ([H]),414
C-H,CC[CH]CC(C)ON=O + hydrogen atom ([H]),414
C-H,CCC[CH]C(C)ON=O + hydrogen atom ([H]),417
C-H,[CH2]C(CCCC)ON=O + hydrogen atom ([H]),430

### CCCCC(C)S

bond,radicals formed,bond dissociation enthalpy (kJ/mol)
C-C,methyl radical ([CH3]) + [CH2]CCC(C)S,373
C-C,ethyl radical ([CH2]C) + [CH2]CC(C)S,370
C-C,[CH2]CC + [CH2]C(C)S,368
C-C,[CH2]CCC + C[CH]S,348
C-C,CCCC[CH]S + methyl radical ([CH3]),350
C-S,C[CH]CCCC + sulfanyl radical ([SH]),310
C-H,[CH2]CCCC(C)S + hydrogen atom ([H]),425
C-H,C[CH]CCC(C)S + hydrogen atom ([H]),413
C-H,CC[CH]CC(C)S + hydrogen atom ([H]),414
C-H,CCC[CH]C(C)S + hydrogen atom ([H]),409
C-H,CCCC[C](C)S + hydrogen atom ([H]),389
C-H,[CH2]C(S)CCCC + hydrogen atom ([H]),421
S-H,CCCCC(C)[S] + hydrogen atom ([H]),366

### CCCCC(C)SC

bond,radicals formed,bond dissociation enthalpy (kJ/mol)
C-C,methyl radical ([CH3]) + [CH2]CCC(C)SC,375
C-C,ethyl radical ([CH2]C) + [CH2]CC(C)SC,370
C-C,[CH2]CC + [CH2]C(C)SC,367
C-C,[CH2]CCC + C[CH]SC,341
C-C,CCCC[CH]SC + methyl radical ([CH3]),344
C-S,C[CH]CCCC + C[S],300
C-S,CCCCC(C)[S] + methyl radical ([CH3]),307
C-H,[CH2]CCCC(C)SC + hydrogen atom ([H]),424
C-H,C[CH]CCC(C)SC + hydrogen atom ([H]),413
C-H,CC[CH]CC(C)SC + hydrogen atom ([H]),413
C-H,CCC[CH]C(C)SC + hydrogen atom ([H]),408
C-H,CCCC[C](C)SC + hydrogen atom ([H]),384
C-H,[CH2]C(CCCC)SC + hydrogen atom ([H]),419
C-H,[CH2]SC(C)CCCC + hydrogen atom ([H]),391

### CCCCC(C)[N+](=O)[O-]

bond,radicals formed,bond dissociation enthalpy (kJ/mol)
C-C,methyl radical ([CH3]) + [CH2]CCC(C)[N+](=O)[O-],376
C-C,ethyl radical ([CH2]C) + [CH2]CC(C)[N+](=O)[O-],373
C-C,[CH2]CC + [CH2]C(C)[N+](=O)[O-],381
C-C,[CH2]CCC + C[CH][N+](=O)[O-],365
C-C,CCCC[CH][N+](=O)[O-] + methyl radical ([CH3]),368
C-H,[CH2]CCCC(C)[N+](=O)[O-] + hydrogen atom ([H]),425
C-H,C[CH]CCC(C)[N+](=O)[O-] + hydrogen atom ([H]),412
C-H,CC[CH]CC(C)[N+](=O)[O-] + hydrogen atom ([H]),415
C-H,CCC[CH]C(C)[N+](=O)[O-] + hydrogen atom ([H]),417
C-H,CCCC[C](C)[N+](=O)[O-] + hydrogen atom ([H]),393
C-H,[CH2]C(CCCC)[N+](=O)[O-] + hydrogen atom ([H]),431
C-N,C[CH]CCCC + O=[N+][O-],265

### COC(=O)C(C)CCF

bond,radicals formed,bond dissociation enthalpy (kJ/mol)
C-O,methyl radical ([CH3]) + CC(CCF)C([O])=O,369
C-O,methoxy radical (C[O]) + CC([C]=O)CCF,421
C-C,CO[C]=O + C[CH]CCF,388
C-C,COC(=O)[CH]CCF + methyl radical ([CH3]),351
C-C,C[CH]C(=O)OC + [CH2]CF,349
C-C,[CH2]C(C)C(=O)OC + [CH2]F,389
C-F,[CH2]CC(C)C(=O)OC + fluorine atom ([F]),476
C-H,[CH2]OC(=O)C(C)CCF + hydrogen atom ([H]),416
C-H,COC(=O)[C](C)CCF + hydrogen atom ([H]),380
C-H,[CH2]C(CCF)C(=O)OC + hydrogen atom ([H]),428
C-H,COC(=O)C(C)[CH]CF + hydrogen atom ([H]),424
C-H,COC(=O)C(C)C[CH]F + hydrogen atom ([H]),417

### COC(=O)C(C)CCS

bond,radicals formed,bond dissociation enthalpy (kJ/mol)
C-O,methyl radical ([CH3]) + CC(CCS)C([O])=O,367
C-O,methoxy radical (C[O]) + CC([C]=O)CCS,421
C-C,CO[C]=O + C[CH]CCS,388
C-C,COC(=O)[CH]CCS + methyl radical ([CH3]),351
C-C,C[CH]C(=O)OC + [CH2]CS,342
C-C,[CH2]C(C)C(=O)OC + [CH2]S,354
C-S,[CH2]CC(C)C(=O)OC + sulfanyl radical ([SH]),316
C-H,[CH2]OC(=O)C(C)CCS + hydrogen atom ([H]),416
C-H,COC(=O)[C](C)CCS + hydrogen atom ([H]),380
C-H,[CH2]C(CCS)C(=O)OC + hydrogen atom ([H]),428
C-H,COC(=O)C(C)[CH]CS + hydrogen atom ([H]),413
C-H,COC(=O)C(C)C[CH]S + hydrogen atom ([H]),395
S-H,COC(=O)C(C)CC[S] + hydrogen atom ([H]),364

### COC(=O)CCC(C)C

bond,radicals formed,bond dissociation enthalpy (kJ/mol)
C-O,methyl radical ([CH3]) + CC(C)CCC([O])=O,365
C-O,methoxy radical (C[O]) + CC(C)CC[C]=O,420
C-C,CO[C]=O + [CH2]CC(C)C,393
C-C,[CH2]C(=O)OC + [CH2]C(C)C,359
C-C,[CH2]CC(=O)OC + isopropyl radical (C[CH]C),366
C-C,C[CH]CCC(=O)OC + methyl radical ([CH3]),370
C-H,[CH2]OC(=O)CCC(C)C + hydrogen atom ([H]),416
C-H,COC(=O)[CH]CC(C)C + hydrogen atom ([H]),393
C-H,COC(=O)C[CH]C(C)C + hydrogen atom ([H]),418
C-H,COC(=O)CC[C](C)C + hydrogen atom ([H]),406
C-H,[CH2]C(C)CCC(=O)OC + hydrogen atom ([H]),425

### COC(=O)CCC(C)F

bond,radicals formed,bond dissociation enthalpy (kJ/mol)
C-O,methyl radical ([CH3]) + CC(F)CCC([O])=O,369
C-O,methoxy radical (C[O]) + CC(F)CC[C]=O,422
C-C,CO[C]=O + [CH2]CC(C)F,397
C-C,[CH2]C(=O)OC + [CH2]C(C)F,369
C-C,[CH2]CC(=O)OC + C[CH]F,386
C-C,COC(=O)CC[CH]F + methyl radical ([CH3]),389
C-F,C[CH]CCC(=O)OC + fluorine atom ([F]),487
C-H,[CH2]OC(=O)CCC(C)F + hydrogen atom ([H]),416
C-H,COC(=O)[CH]CC(C)F + hydrogen atom ([H]),397
C-H,COC(=O)C[CH]C(C)F + hydrogen atom ([H]),423
C-H,COC(=O)CC[C](C)F + hydrogen atom ([H]),414
C-H,[CH2]C(F)CCC(=O)OC + hydrogen atom ([H]),432